Calculated positions (Å) and forces (eV/Å, ±0.009), a distorted molecule. Atoms in the order of the SMILES, hydrogens last

**CC(=O)CCN(C)/C=C\C1CC1**

Energy above the relaxed shape: 0.91 eV

atom	x (Å)	y (Å)	z (Å)	Fx (eV/Å)	Fy (eV/Å)	Fz (eV/Å)
C1	-1.93	0.82	2.21	-0.02	-0.01	0.02
C2	-1.17	-0.43	1.87	0.02	-0.02	0.00
O3	-0.13	-0.74	2.43	-0.02	0.01	-0.01
C4	-1.71	-1.30	0.75	-0.03	0.04	0.01
C5	-0.85	-1.14	-0.50	0.01	-0.09	0.07
N6	-0.84	0.24	-0.99	-0.65	-0.03	-0.52
C7	-2.10	0.61	-1.62	-0.12	-1.90	-2.21
C8	0.26	0.53	-1.83	0.12	0.06	-0.06
C9	1.54	0.55	-1.43	-0.01	-0.02	0.05
C10	2.01	0.34	-0.05	0.01	0.00	0.03
C11	3.05	-0.72	0.23	-0.01	0.05	0.00
C12	3.41	0.73	0.32	-0.01	-0.03	-0.03
H13	-1.96	1.45	1.33	0.00	0.01	0.00
H14	-2.95	0.57	2.48	0.02	0.00	0.00
H15	-1.44	1.34	3.03	0.00	0.00	-0.01
H16	-1.66	-2.34	1.07	0.00	-0.01	0.00
H17	-2.76	-1.06	0.55	0.02	-0.01	0.00
H18	-1.21	-1.83	-1.28	-0.01	0.07	-0.02
H19	0.17	-1.42	-0.25	0.02	0.01	0.02
H20	-2.92	0.51	-0.92	-0.06	-0.24	-0.23
H21	-2.38	-0.20	-2.76	0.75	2.30	3.20
H22	-2.05	1.65	-1.93	0.00	-0.17	-0.30
H23	0.03	0.74	-2.87	-0.04	-0.03	0.00
H24	2.29	0.73	-2.19	-0.01	0.00	0.00
H25	1.26	0.46	0.72	0.01	0.00	-0.01
H26	3.42	-1.28	-0.61	0.01	-0.01	-0.01
H27	2.95	-1.28	1.15	-0.01	0.00	0.00
H28	3.57	1.16	1.29	0.00	0.00	0.01
H29	4.03	1.14	-0.47	0.00	0.00	0.01